Bonds broken and formed, computed (gas phase, 298.15 K, bond dissociation enthalpies in kcal/mol, machine-learned potential, ±0.5 kcal/mol):

C=CC(O)C(=O)OCC#N + ClCl → C=CC(O)C(=O)OC(Cl)C#N + Cl
Broken: C-H in C=CC(O)C(=O)OCC#N 91.1, Cl-Cl in ClCl 57.8
Formed: C-Cl in C=CC(O)C(=O)OC(Cl)C#N 69.7, H-Cl in Cl 103.0
ΔH = 148.9 - 172.7 = -23.8 kcal/mol